Computed deprotonation enthalpies (gas phase, 298.15 K, ±0.4 kcal/mol)

**O=[N+]([O-])CC=CF**

| ion formed | atom | deprotonation enthalpy (kcal/mol) |
| --- | --- | --- |
| O=[N+]([O-])[CH-]C=CF | C | 340.3 |

**O=[N+]([O-])CC=CO**

| ion formed | atom | deprotonation enthalpy (kcal/mol) |
| --- | --- | --- |
| O=[N+]([O-])[CH-]C=CO | C | 336.4 |
| O=[N+]([O-])CC=C[O-] | O | 341.3 |

**O=[N+]([O-])c1ccc(CC=CCO)cc1**

| ion formed | atom | deprotonation enthalpy (kcal/mol) |
| --- | --- | --- |
| O=[N+]([O-])c1ccc(CC=CC[O-])cc1 | O | 358.8 |

**OB(O)CC=CCCl**

| ion formed | atom | deprotonation enthalpy (kcal/mol) |
| --- | --- | --- |
| [O-]B(O)CC=CCCl | O | 352.0 |